Geometry, computed (isolated molecules, Å, at the energy minimum)

36
C11H20O4S
H 0.767 3.059 0.901
C 1.158 0.567 1.558
H -2.140 -3.867 -0.955
H 0.677 -2.350 -0.039
O -1.113 1.411 1.504
H -1.838 -3.567 1.165
H 0.319 1.683 -2.631
H -1.419 2.984 0.045
O -1.230 -4.081 -0.753
C -0.247 -2.257 0.536
C -0.414 0.150 -0.475
H 1.482 1.374 2.215
H 0.032 -2.008 1.561
H -1.094 -0.261 2.714
C 1.524 2.273 -0.957
H -1.519 -1.564 -1.014
H -0.263 -4.346 1.006
C 0.018 1.072 0.679
O -0.679 3.047 -0.567
C -1.775 0.322 2.092
H 2.441 1.932 -0.475
H -1.183 0.723 -1.000
H 0.861 -0.270 2.180
O 2.263 1.026 -2.907
C -1.109 -1.162 -0.085
H 2.491 1.844 -3.354
C 0.421 2.428 0.075
S -2.589 -0.768 0.903
H 1.605 -0.517 -0.993
C 1.154 1.280 -2.051
H -2.560 0.731 2.722
H 1.727 3.253 -1.393
C 0.735 -0.054 -1.462
H 0.418 -0.718 -2.267
H 2.010 0.244 0.965
C -0.933 -3.613 0.557
SMILES: C[C@]12OCS[C@H](CCO)[C@@H]1C[C@H](O)C[C@H]2O

37
C11H22ClNOSi
H 1.942 2.366 2.337
C 1.831 -0.892 2.569
H -0.342 0.071 -2.591
H -2.729 -0.284 -3.324
H 0.512 -1.889 -0.429
C -0.704 0.208 0.725
H 2.731 2.598 0.779
H -3.309 0.737 1.464
H -3.916 -0.225 -2.013
H 3.634 1.896 2.119
H -0.751 -0.699 1.331
H -2.254 -1.714 -1.042
C 2.654 1.930 1.639
C 3.583 -0.492 0.115
C 0.611 -0.956 -0.996
C -1.901 -0.726 -1.340
H 0.646 1.161 -0.619
O -2.089 1.538 -0.741
C 0.617 0.237 -0.029
H 1.551 -1.900 2.257
C -1.968 0.237 -0.144
H -1.783 1.628 -2.655
H -4.098 -0.049 0.101
H 4.494 -0.446 0.714
H -3.108 -1.006 1.213
Cl -0.783 1.555 1.923
H 3.423 -1.534 -0.163
H -0.531 -1.669 -2.691
C -0.526 -0.828 -1.995
C -3.199 -0.040 0.712
H 3.764 0.077 -0.799
C -2.881 -0.022 -2.277
N -2.603 1.404 -2.097
H 1.037 -0.496 3.202
H 1.559 -1.016 -1.530
Si 2.153 0.216 1.097
H 2.732 -0.978 3.178
SMILES: C[C@]12ONC[C@H]1CC[C@H]([Si](C)(C)C)[C@H]2Cl